# Calculated geometry (isolated molecules, Å, at the energy minimum)

## NC(=O)c1cccc(CCO)n1, C8H10N2O2

Rotational constants (GHz): 1.321, 0.761, 0.495

22
C8H10N2O2
N -1.0166 1.6449 -2.2541
C -0.2093 0.6192 -2.5979
O 0.0855 0.3393 -3.7456
C 0.3213 -0.1826 -1.4397
C 1.2318 -1.1948 -1.6923
C 1.7206 -1.9148 -0.6087
C 1.2811 -1.5925 0.6639
C 0.3572 -0.5577 0.8311
C -0.1452 -0.1924 2.2051
C -0.9241 1.1103 2.2479
O -2.1601 1.0179 1.5650
N -0.1136 0.1320 -0.2116
H -1.3773 2.2333 -2.9809
H -1.1758 1.8592 -1.2879
H 1.5320 -1.3885 -2.7102
H 2.4360 -2.7112 -0.7561
H 1.6426 -2.1295 1.5295
H 0.7072 -0.1329 2.8856
H -0.7883 -0.9961 2.5717
H -0.3122 1.9199 1.8384
H -1.1620 1.3590 3.2800
H -1.9307 0.7579 0.6668

## CCC=C=CCCC(C)=O, C9H14O

Rotational constants (GHz): 1.574, 1.065, 0.834

24
C9H14O
C -0.2088 -1.2396 2.2991
C -0.9443 -1.9226 1.1580
C -0.2109 -1.8793 -0.1588
C 0.8830 -1.1922 -0.3789
C 1.9556 -0.4704 -0.5822
C 1.9379 0.9530 -1.0786
C 0.5549 1.4241 -1.4885
C -0.3778 1.6495 -0.3151
C -1.8504 1.5348 -0.6036
O 0.0408 1.9343 0.7854
H -0.7817 -1.3150 3.2220
H 0.7622 -1.7065 2.4612
H -0.0407 -0.1857 2.0858
H -1.1341 -2.9698 1.4048
H -1.9300 -1.4670 1.0222
H -0.6197 -2.4719 -0.9714
H 2.9269 -0.9097 -0.3820
H 2.6191 1.0365 -1.9273
H 2.3231 1.6071 -0.2944
H 0.0942 0.7221 -2.1856
H 0.6223 2.3846 -2.0085
H -2.4293 1.8373 0.2635
H -2.0777 0.4992 -0.8608
H -2.1145 2.1471 -1.4664

## C=C[C@H](O)N(N)[C@]1(C(=O)O)CO[C@@H](S(=O)(=O)CCC(=O)OC)C1, C12H20N2O8S

Rotational constants (GHz): 0.334, 0.184, 0.140

43
C12H20N2O8S
C 4.0678 -3.4117 1.5617
C 3.4501 -2.9568 0.4756
C 2.5326 -1.7714 0.4907
O 2.2467 -1.4087 1.8075
N 1.2881 -2.1300 -0.2427
N 1.6689 -2.2464 -1.6134
C 0.1548 -1.2123 -0.0172
C 0.6056 0.2405 -0.1829
O 0.9442 0.9545 0.7337
O 0.6589 0.6341 -1.4608
C -0.5149 -1.3745 1.3502
O -1.8200 -0.8276 1.1581
C -2.2675 -1.2709 -0.1001
S -3.4043 -0.0701 -0.8195
O -4.4093 0.2226 0.1567
O -3.7593 -0.6228 -2.0954
C -2.4783 1.4132 -1.1315
C -2.1454 2.2128 0.1185
C -1.0620 3.2276 -0.1374
O -0.2787 3.2041 -1.0635
O -1.0376 4.1558 0.8111
C 0.0407 5.0986 0.7087
C -1.0193 -1.5852 -0.9396
H 4.7219 -4.2690 1.5014
H 3.9273 -2.9420 2.5234
H 3.5854 -3.4214 -0.4894
H 3.0144 -0.9298 -0.0334
H 2.0394 -0.4685 1.8169
H 1.5938 -1.3565 -2.0984
H 1.0580 -2.9126 -2.0617
H 0.7706 1.6041 -1.4635
H -0.5598 -2.4376 1.5966
H -0.0599 -0.8222 2.1589
H -2.9219 -2.1448 -0.0065
H -3.1341 1.9647 -1.8067
H -1.5942 1.1323 -1.6969
H -3.0262 2.7120 0.5140
H -1.7798 1.5613 0.9141
H -0.0771 5.7624 1.5562
H -0.0294 5.6470 -0.2262
H 0.9925 4.5768 0.7543
H -0.9727 -2.6567 -1.1239
H -1.0097 -1.0751 -1.8978